# Electron affinities of radicals (computed, isolated molecules, 298.15 K, machine-learned potential, ±0.5 kcal/mol)

radical: anion | electron affinity (kcal/mol)
[NH]N1CCC(CO)C1: [NH-]N1CCC(CO)C1 | 13.4
NN1CCC(C[O])C1: NN1CCC(C[O-])C1 | 47.9